# Calculated proton affinities of CP(C)CC(C)(C)c1cc2cscc2nn1 (isolated molecules, 298.15 K, from a machine-learned potential, ±3 kJ/mol)

| ion formed | atom | proton affinity (kJ/mol) |
| --- | --- | --- |
| C[PH+](C)CC(C)(C)c1cc2cscc2nn1 | P | 1016.9 |
| CP(C)CC(C)(C)c1cc2cscc2n[nH+]1 | N | 988.5 |
| CP(C)CC(C)(C)c1cc2cscc2[nH+]n1 | N | 954.3 |